# Calculated reaction thermochemistry (isolated molecules, 298.15 K, ±2 to 6 kJ/mol)

| reaction | type | reaction enthalpy (kJ/mol) |
| --- | --- | --- |
| CC1(CN)CCOCC1 + NC=O (formamide) = NCC1(C(N)=O)CCOCC1 + C (methane) | reverse of the exchange of groups with methane | -44.4 |
| N (ammonia) + NCC1(C(=O)O)CCOCC1 = NCC1(C(N)=O)CCOCC1 + O (water) | reverse of the hydrolysis of the C(=O)-N bond | -6.4 |
| NCC1(C(N)=O)CCOC(Cl)C1 + Cl (hydrogen chloride) = NCC1(C(N)=O)CCOCC1 + ClCl (chlorine) | reverse of the chlorination of a saturated carbon | 134.0 |
| CC1(C(N)=O)CCOCC1 + CN (methylamine) = NCC1(C(N)=O)CCOCC1 + C (methane) | reverse of the exchange of groups with methane | -29.5 |
| CC1(Cl)CCCOC1 + CN (methylamine) = NCC1(Cl)CCCOC1 + C (methane) | reverse of the exchange of groups with methane | -19.0 |
| NCC1(Cl)CCC(Cl)OC1 + Cl (hydrogen chloride) = NCC1(Cl)CCCOC1 + ClCl (chlorine) | reverse of the chlorination of a saturated carbon | 143.2 |
| NCC1=CCCOC1 + Cl (hydrogen chloride) = NCC1(Cl)CCCOC1 | reverse of the loss of hydrogen chloride | -71.0 |
| NCC1(Cl)COCC(Cl)C1 + Cl (hydrogen chloride) = NCC1(Cl)CCCOC1 + ClCl (chlorine) | reverse of the chlorination of a saturated carbon | 131.1 |
| NC=C1CCCOC1 + Cl (hydrogen chloride) = NCC1(Cl)CCCOC1 | reverse of the loss of hydrogen chloride | -58.5 |
| NCC1(O)CCCOC1 + Cl (hydrogen chloride) = NCC1(Cl)CCCOC1 + O (water) | reverse of the exchange of chlorine for hydroxyl | -13.7 |
| NCC1(Cl)CCNC(Cl)C1 + Cl (hydrogen chloride) = NCC1(Cl)CCNCC1 + ClCl (chlorine) | reverse of the chlorination of a saturated carbon | 141.9 |
| NC=C1CCNCC1 + Cl (hydrogen chloride) = NCC1(Cl)CCNCC1 | reverse of the loss of hydrogen chloride | -60.1 |
| NCC1(O)CCNCC1 + Cl (hydrogen chloride) = NCC1(Cl)CCNCC1 + O (water) | reverse of the exchange of chlorine for hydroxyl | -14.0 |
| CC1(Cl)CCNCC1 + CN (methylamine) = NCC1(Cl)CCNCC1 + C (methane) | reverse of the exchange of groups with methane | -21.4 |
| NCC1(Cl)CCNCC1Cl + Cl (hydrogen chloride) = NCC1(Cl)CCNCC1 + ClCl (chlorine) | reverse of the chlorination of a saturated carbon | 121.6 |
| NCC1=CCNCC1 + Cl (hydrogen chloride) = NCC1(Cl)CCNCC1 | reverse of the loss of hydrogen chloride | -77.1 |
| NCC1(Cl)CSCC1Cl + Cl (hydrogen chloride) = NCC1(Cl)CCSC1 + ClCl (chlorine) | reverse of the chlorination of a saturated carbon | 121.7 |
| CC1(Cl)CCSC1 + CN (methylamine) = NCC1(Cl)CCSC1 + C (methane) | reverse of the exchange of groups with methane | -21.7 |
| NCC1=CSCC1 + Cl (hydrogen chloride) = NCC1(Cl)CCSC1 | reverse of the loss of hydrogen chloride | -61.6 |
| NCC1(O)CCSC1 + Cl (hydrogen chloride) = NCC1(Cl)CCSC1 + O (water) | reverse of the exchange of chlorine for hydroxyl | -10.9 |
| NCC1(Cl)CCS(=O)C1 + O (water) = NCC1(Cl)CCSC1 + OO (hydrogen peroxide) | reverse of the oxidation of the sulfur atom with hydrogen peroxide | 215.9 |
| NC=C1CCSC1 + Cl (hydrogen chloride) = NCC1(Cl)CCSC1 | reverse of the loss of hydrogen chloride | -54.1 |
| NCC1(Cl)CCSC1Cl + Cl (hydrogen chloride) = NCC1(Cl)CCSC1 + ClCl (chlorine) | reverse of the chlorination of a saturated carbon | 121.1 |
| NCC12CCC(NS(=O)(=O)c3cnc([N+](=O)[O-])nc3)C1CC2 + O (water) = NCC12CCC(NS(=O)(=O)c3cncnc3)C1CC2 + O[N+](=O)[O-] (nitric acid) | reverse of the nitration of the aromatic ring with nitric acid | 102.5 |
| NCC12CCC(NS(=O)(=O)c3cncnc3[N+](=O)[O-])C1CC2 + O (water) = NCC12CCC(NS(=O)(=O)c3cncnc3)C1CC2 + O[N+](=O)[O-] (nitric acid) | reverse of the nitration of the aromatic ring with nitric acid | 101.4 |
| NCC12CCC(NS(=O)(=O)c3cncnc3Cl)C1CC2 + Cl (hydrogen chloride) = NCC12CCC(NS(=O)(=O)c3cncnc3)C1CC2 + ClCl (chlorine) | reverse of the chlorination of the aromatic ring | 119.2 |
| NCC12CCC1C(Cl)(NS(=O)(=O)c1cncnc1)CC2 + Cl (hydrogen chloride) = NCC12CCC(NS(=O)(=O)c3cncnc3)C1CC2 + ClCl (chlorine) | reverse of the chlorination of a saturated carbon | 131.0 |
| NCC12CCC(NS(=O)(=O)c3cnc(Cl)nc3)C1CC2 + Cl (hydrogen chloride) = NCC12CCC(NS(=O)(=O)c3cncnc3)C1CC2 + ClCl (chlorine) | reverse of the chlorination of the aromatic ring | 125.2 |
| CCC1C(CN)CCC1NS(=O)(=O)c1cncnc1 = NCC12CCC(NS(=O)(=O)c3cncnc3)C1CC2 + [H][H] (hydrogen) | reverse of the opening of the four-membered ring with hydrogen | 111.8 |
| NCC12CCC(NS(=O)(=O)c3cncnc3)C1C(Cl)C2 + Cl (hydrogen chloride) = NCC12CCC(NS(=O)(=O)c3cncnc3)C1CC2 + ClCl (chlorine) | reverse of the chlorination of a saturated carbon | 126.1 |
| CC1C(NS(=O)(=O)c2cncnc2)CCC1(C)CN = NCC12CCC(NS(=O)(=O)c3cncnc3)C1CC2 + [H][H] (hydrogen) | reverse of the opening of the four-membered ring with hydrogen | 128.9 |
| CCC1SCSC1CN = NCC12CCC1SCS2 + [H][H] (hydrogen) | reverse of the opening of the four-membered ring with hydrogen | 126.6 |
| NCC12CCC1S(=O)CS2 + O (water) = NCC12CCC1SCS2 + OO (hydrogen peroxide) | reverse of the oxidation of the sulfur atom with hydrogen peroxide | 215.2 |
| NCC12CCC1SCS2=O + O (water) = NCC12CCC1SCS2 + OO (hydrogen peroxide) | reverse of the oxidation of the sulfur atom with hydrogen peroxide | 216.7 |
| CCC1(CN)CSCS1 = NCC12CCC1SCS2 + [H][H] (hydrogen) | reverse of the opening of the four-membered ring with hydrogen | 120.3 |
| NC(Cl)C12CCC1SCS2 + Cl (hydrogen chloride) = NCC12CCC1SCS2 + ClCl (chlorine) | reverse of the chlorination of a saturated carbon | 145.5 |
| NCC12SCSC1CC2Cl + Cl (hydrogen chloride) = NCC12CCC1SCS2 + ClCl (chlorine) | reverse of the chlorination of a saturated carbon | 126.5 |
| CC12CCC1SCS2 + CN (methylamine) = NCC12CCC1SCS2 + C (methane) | reverse of the exchange of groups with methane | -24.0 |
| NCC12COC1CC(Cl)C2 + Cl (hydrogen chloride) = NCC12CCCC1OC2 + ClCl (chlorine) | reverse of the chlorination of a saturated carbon | 129.1 |
| CC12CCCC1OC2 + CN (methylamine) = NCC12CCCC1OC2 + C (methane) | reverse of the exchange of groups with methane | -17.9 |
| NCC12COC1CCC2Cl + Cl (hydrogen chloride) = NCC12CCCC1OC2 + ClCl (chlorine) | reverse of the chlorination of a saturated carbon | 134.5 |
| NCC12CCC([N+](=O)[O-])C1(NN)CCC(Cl)C2 + Cl (hydrogen chloride) = NCC12CCCCC1(NN)C([N+](=O)[O-])CC2 + ClCl (chlorine) | reverse of the chlorination of a saturated carbon | 143.8 |
| CC12CCCCC1(NN)C([N+](=O)[O-])CC2 + CN (methylamine) = NCC12CCCCC1(NN)C([N+](=O)[O-])CC2 + C (methane) | reverse of the exchange of groups with methane | -2.4 |
| NCC12CCCCC1(NN)C(N)CC2 + 2 O (water) = NCC12CCCCC1(NN)C([N+](=O)[O-])CC2 + 3 [H][H] (hydrogen) | reverse of the reduction of the nitro group with hydrogen | 430.6 |
| NCC12CCC(Cl)CC1(NN)C([N+](=O)[O-])CC2 + Cl (hydrogen chloride) = NCC12CCCCC1(NN)C([N+](=O)[O-])CC2 + ClCl (chlorine) | reverse of the chlorination of a saturated carbon | 143.0 |
| NCC12CNCOC1CC(C(=O)O)S2 + Nc1cccc2c1CCCS2 = NCC12CNCOC1CC(C(=O)Nc1cccc3c1CCCS3)S2 + O (water) | reverse of the hydrolysis of the C(=O)-N bond | -18.5 |
| NCC12CNCOC1CC(C(=O)Nc1cccc3c1CCC(Cl)S3)S2 + Cl (hydrogen chloride) = NCC12CNCOC1CC(C(=O)Nc1cccc3c1CCCS3)S2 + ClCl (chlorine) | reverse of the chlorination of a saturated carbon | 124.4 |
| NC(Cl)C12CNCOC1CC(C(=O)Nc1cccc3c1CCCS3)S2 + Cl (hydrogen chloride) = NCC12CNCOC1CC(C(=O)Nc1cccc3c1CCCS3)S2 + ClCl (chlorine) | reverse of the chlorination of a saturated carbon | 132.4 |
| NCC12CNCOC1CC(C(=O)Nc1cccc3c1CCCS3=O)S2 + O (water) = NCC12CNCOC1CC(C(=O)Nc1cccc3c1CCCS3)S2 + OO (hydrogen peroxide) | reverse of the oxidation of the sulfur atom with hydrogen peroxide | 193.8 |
| NCC12CNCOC1CC(C(=O)Nc1ccc(Cl)c3c1CCCS3)S2 + Cl (hydrogen chloride) = NCC12CNCOC1CC(C(=O)Nc1cccc3c1CCCS3)S2 + ClCl (chlorine) | reverse of the chlorination of the aromatic ring | 123.7 |
| NCC12CNCOC1CC(C(=O)Nc1cc([N+](=O)[O-])cc3c1CCCS3)S2 + O (water) = NCC12CNCOC1CC(C(=O)Nc1cccc3c1CCCS3)S2 + O[N+](=O)[O-] (nitric acid) | reverse of the nitration of the aromatic ring with nitric acid | 131.2 |
| CC1CC2OCNCC2(CN)S1 + O=CNc1cccc2c1CCCS2 = NCC12CNCOC1CC(C(=O)Nc1cccc3c1CCCS3)S2 + C (methane) | reverse of the exchange of groups with methane | -43.7 |
| NCC12CNCOC1CC(C(=O)Nc1c([N+](=O)[O-])ccc3c1CCCS3)S2 + O (water) = NCC12CNCOC1CC(C(=O)Nc1cccc3c1CCCS3)S2 + O[N+](=O)[O-] (nitric acid) | reverse of the nitration of the aromatic ring with nitric acid | 112.4 |